Relaxed molecules, computed positions (bohr). Atoms in the order of the SMILES, hydrogens last

CC(=O)OC[C@](N)(O)c1ccc(Cl)cc1

atom x y z
C1 -7.524 -2.505 -3.296
C2 -4.748 -2.344 -2.772
O3 -3.099 -2.961 -4.226
O4 -4.305 -1.406 -0.457
C5 -1.716 -1.373 0.378
C6 -0.391 1.099 -0.305
N7 -1.807 3.161 0.774
O8 -0.189 1.350 -2.971
C9 2.226 1.024 0.884
C10 4.336 0.405 -0.559
C11 6.717 0.249 0.544
C12 6.969 0.714 3.113
Cl13 9.928 0.527 4.500
C14 4.891 1.336 4.587
C15 2.524 1.485 3.464
H16 -7.823 -3.298 -5.160
H17 -8.343 -0.623 -3.189
H18 -8.433 -3.665 -1.865
H19 -1.808 -1.552 2.418
H20 -0.709 -2.969 -0.439
H21 -0.948 4.808 0.315
H22 -3.551 3.192 -0.011
H23 -0.700 -0.210 -3.766
H24 4.119 0.080 -2.560
H25 8.360 -0.220 -0.569
H26 5.132 1.700 6.581
H27 0.895 1.992 4.584

CCO/C=C/CCl

atom x y z
C1 3.269 4.305 0.773
C2 1.572 2.222 -0.172
O3 0.831 0.751 1.953
C4 -0.714 -1.215 1.482
C5 -1.712 -1.911 -0.734
C6 -3.398 -4.142 -0.879
Cl7 -1.987 -6.662 -2.698
H8 3.922 5.449 -0.807
H9 4.904 3.514 1.737
H10 2.254 5.516 2.088
H11 2.548 1.004 -1.524
H12 -0.113 2.985 -1.092
H13 -1.108 -2.256 3.196
H14 -1.315 -0.910 -2.468
H15 -3.790 -4.921 0.979
H16 -5.166 -3.730 -1.833

OB(O)[C@H]1CCC=C1[C@H]1CO1

atom x y z
O1 -1.028 4.907 0.068
B2 0.319 3.176 1.408
O3 0.814 3.676 3.887
C4 1.461 0.682 0.205
C5 3.002 -0.954 2.064
C6 2.957 -3.643 0.977
C7 0.611 -3.624 -0.616
C8 -0.249 -1.282 -1.025
C9 -2.441 -0.778 -2.682
C10 -4.602 0.809 -1.985
O11 -2.725 1.727 -3.724
H12 -1.381 4.305 -1.621
H13 0.117 5.277 4.379
H14 2.712 1.362 -1.310
H15 2.062 -0.939 3.895
H16 4.904 -0.225 2.346
H17 2.934 -5.089 2.444
H18 4.606 -4.023 -0.215
H19 -0.216 -5.305 -1.435
H20 -2.815 -2.248 -4.059
H21 -6.422 0.429 -2.833
H22 -4.617 1.756 -0.176